# Bonds broken and formed (calculated, isolated molecules, 298.15 K, bond dissociation enthalpies in kcal/mol, ±0.5 kcal/mol)

CCCNC(=O)CC=O + C → CCC + CNC(=O)CC=O: ΔH 4.7 kcal/mol
  broken: C-C in CCCNC(=O)CC=O 82.5, C-H in C 104.7
  formed: C-C in CCC 89.0, C-H in CNC(=O)CC=O 93.5